Enthalpies of isomers (computed, isolated molecules, 298.15 K, machine-learned potential, ±0.2 kcal/mol):

C11H21P:

isomer	relative enthalpy (kcal/mol)
C=CC[C@H]1CC[C@@H](P(C)C)CC1	1.3
C=CC[C@H]1CC[C@H](P(C)C)CC1	0.0

C6H12O3:

isomer	relative enthalpy (kcal/mol)
COCCO/C=C\CO	1.3
COCCO/C=C/CO	0.0